Proton affinities of C#Cc1csc(C(=O)OC)n1 (calculated, gas phase, 298.15 K, ±2 kJ/mol)

ion formed,atom,proton affinity (kJ/mol)
C#Cc1csc(C(=O)OC)[nH+]1,N,909
C#Cc1csc(C(=[OH+])OC)n1,O,854
C#Cc1csc(C(=O)[OH+]C)n1,O,779